Bond strengths, calculated (isolated molecules, 298.15 K, machine-learned potential, ±2 kJ/mol)

N#CCCC(=S)OCF:

bond	radicals formed	bond dissociation enthalpy (kJ/mol)
C-C	[C]#N + [CH2]CC(=S)OCF	502
C-C	[CH2]C#N + [CH2]C(=S)OCF	292
C-C	[CH2]CC#N + FCO[C]=S	377
C-O	N#CCC[C]=S + [O]CF	371
C-O	N#CCCC([O])=S + [CH2]F	282
C-F	[CH2]OC(=S)CCC#N + fluorine atom, [F]	473
C-H	N#C[CH]CC(=S)OCF + hydrogen atom, [H]	393
C-H	N#CC[CH]C(=S)OCF + hydrogen atom, [H]	369
C-H	N#CCCC(=S)O[CH]F + hydrogen atom, [H]	423

N#CCOC(=S)C[N+](=O)[O-]:

bond	radicals formed	bond dissociation enthalpy (kJ/mol)
C-C	[C]#N + [CH2]OC(=S)C[N+](=O)[O-]	472
C-O	[CH2]C#N + [O]C(=S)C[N+](=O)[O-]	220
C-O	N#CC[O] + O=[N+]([O-])C[C]=S	393
C-C	N#CCO[C]=S + [CH2][N+](=O)[O-]	358
C-H	N#C[CH]OC(=S)C[N+](=O)[O-] + hydrogen atom, [H]	384
C-H	N#CCOC(=S)[CH][N+](=O)[O-] + hydrogen atom, [H]	385
C-N	[CH2]C(=S)OCC#N + O=[N+][O-]	184

N#Cc1ccc(COC(=S)CB(O)O)cc1:

bond	radicals formed	bond dissociation enthalpy (kJ/mol)
C-C	[C]#N + OB(O)CC(=S)OCc1cc[c]cc1	558
C-C	N#Cc1cc[c]cc1 + [CH2]OC(=S)CB(O)O	426
C-O	[CH2]c1ccc(C#N)cc1 + [O]C(=S)CB(O)O	207
C-O	N#Cc1ccc(C[O])cc1 + OB(O)C[C]=S	399
C-C	N#Cc1ccc(CO[C]=S)cc1 + [CH2]B(O)O	374
C-B	[CH2]C(=S)OCc1ccc(C#N)cc1 + O[B]O	404
B-O	N#Cc1ccc(COC(=S)C[B]O)cc1 + hydroxyl radical, [OH]	625
C-H	N#Cc1[c]cc(COC(=S)CB(O)O)cc1 + hydrogen atom, [H]	479
C-H	N#Cc1c[c]c(COC(=S)CB(O)O)cc1 + hydrogen atom, [H]	475
C-H	N#Cc1ccc([CH]OC(=S)CB(O)O)cc1 + hydrogen atom, [H]	357
C-H	N#Cc1ccc(COC(=S)[CH]B(O)O)cc1 + hydrogen atom, [H]	366
O-H	N#Cc1ccc(COC(=S)CB([O])O)cc1 + hydrogen atom, [H]	485

N#Cc1ccc(COC(=S)CBr)cc1:

bond	radicals formed	bond dissociation enthalpy (kJ/mol)
C-C	[C]#N + S=C(CBr)OCc1cc[c]cc1	559
C-C	N#Cc1cc[c]cc1 + [CH2]OC(=S)CBr	428
C-O	[CH2]c1ccc(C#N)cc1 + [O]C(=S)CBr	209
C-O	N#Cc1ccc(C[O])cc1 + S=[C]CBr	401
C-C	N#Cc1ccc(CO[C]=S)cc1 + [CH2]Br	365
C-Br	[CH2]C(=S)OCc1ccc(C#N)cc1 + bromine atom, [Br]	240
C-H	N#Cc1[c]cc(COC(=S)CBr)cc1 + hydrogen atom, [H]	479
C-H	N#Cc1c[c]c(COC(=S)CBr)cc1 + hydrogen atom, [H]	475
C-H	N#Cc1ccc([CH]OC(=S)CBr)cc1 + hydrogen atom, [H]	359
C-H	N#Cc1ccc(COC(=S)[CH]Br)cc1 + hydrogen atom, [H]	363

NC(=O)COC(=S)Cc1ccc(N)cc1:

bond	radicals formed	bond dissociation enthalpy (kJ/mol)
C-N	amino radical, [NH2] + Nc1ccc(CC(=S)OC[C]=O)cc1	429
C-C	N[C]=O + [CH2]OC(=S)Cc1ccc(N)cc1	367
C-O	[CH2]C(N)=O + Nc1ccc(CC([O])=S)cc1	251
C-O	NC(=O)C[O] + Nc1ccc(C[C]=S)cc1	402
C-C	NC(=O)CO[C]=S + [CH2]c1ccc(N)cc1	332
C-C	[CH2]C(=S)OCC(N)=O + Nc1cc[c]cc1	398
C-N	NC(=O)COC(=S)Cc1cc[c]cc1 + amino radical, [NH2]	439
N-H	[NH]C(=O)COC(=S)Cc1ccc(N)cc1 + hydrogen atom, [H]	484
C-H	NC(=O)[CH]OC(=S)Cc1ccc(N)cc1 + hydrogen atom, [H]	395
C-H	NC(=O)COC(=S)[CH]c1ccc(N)cc1 + hydrogen atom, [H]	340
C-H	NC(=O)COC(=S)Cc1[c]cc(N)cc1 + hydrogen atom, [H]	473
C-H	NC(=O)COC(=S)Cc1c[c]c(N)cc1 + hydrogen atom, [H]	474
N-H	[NH]c1ccc(CC(=S)OCC(N)=O)cc1 + hydrogen atom, [H]	384

NCCC(=S)OC[N+](=O)[O-]:

bond	radicals formed	bond dissociation enthalpy (kJ/mol)
C-N	amino radical, [NH2] + [CH2]CC(=S)OC[N+](=O)[O-]	368
C-C	[CH2]N + [CH2]C(=S)OC[N+](=O)[O-]	302
C-C	[CH2]CN + O=[N+]([O-])CO[C]=S	396
C-O	NCC[C]=S + [O]C[N+](=O)[O-]	395
C-O	NCCC([O])=S + [CH2][N+](=O)[O-]	263
N-H	[NH]CCC(=S)OC[N+](=O)[O-] + hydrogen atom, [H]	423
C-H	N[CH]CC(=S)OC[N+](=O)[O-] + hydrogen atom, [H]	393
C-H	NC[CH]C(=S)OC[N+](=O)[O-] + hydrogen atom, [H]	371
C-H	NCCC(=S)O[CH][N+](=O)[O-] + hydrogen atom, [H]	416
C-N	[CH2]OC(=S)CCN + O=[N+][O-]	248